# Bond dissociation enthalpies, computed (isolated molecules, 298.15 K, from a machine-learned potential, ±0.6 kcal/mol)

## O=Cc1ccc(C(=O)O)s1

bond	radicals formed	bond dissociation enthalpy (kcal/mol)
C-H	O=Cc1c[c]c(C(=O)O)s1 + [H]	117.2
C-H	O=Cc1[c]cc(C(=O)O)s1 + [H]	116.4
O-H	[O]C(=O)c1ccc(C=O)s1 + [H]	111.1
C-C	O=Cc1cc[c]s1 + O=[C]O	109.7
C-O	O=[C]c1ccc(C=O)s1 + [OH]	108.8
C-C	[CH]=O + O=C(O)c1cc[c]s1	102.8
C-H	O=[C]c1ccc(C(=O)O)s1 + [H]	90.6

## CC1CCC(=O)C(Cc2ccccc2)C1

bond	radicals formed	bond dissociation enthalpy (kcal/mol)
C-H	CC1CCC(=O)C(Cc2cc[c]cc2)C1 + [H]	112.9
C-H	CC1CCC(=O)C(Cc2[c]cccc2)C1 + [H]	112.6
C-H	CC1CCC(=O)C(Cc2c[c]ccc2)C1 + [H]	112.5
C-C	[CH2]C1CC(C)CCC1=O + [c]1ccccc1	103.7
C-H	[CH2]C1CCC(=O)C(Cc2ccccc2)C1 + [H]	101.9
C-H	CC1[CH]C(Cc2ccccc2)C(=O)CC1 + [H]	99.2
C-H	CC1[CH]CC(=O)C(Cc2ccccc2)C1 + [H]	98.9
C-H	C[C]1CCC(=O)C(Cc2ccccc2)C1 + [H]	97.6
C-H	CC1C[CH]C(=O)C(Cc2ccccc2)C1 + [H]	91.5
C-C	[CH3] + O=C1CC[CH]CC1Cc1ccccc1	89.6
C-H	CC1CCC(=O)C([CH]c2ccccc2)C1 + [H]	88.8
C-H	CC1CCC(=O)[C](Cc2ccccc2)C1 + [H]	87.7
C-C	CC1C[CH]C(=O)CC1 + [CH2]c1ccccc1	69.7